## Reaction energies, computed (gas phase, 298.15 K, from a machine-learned potential, ±0.7 kcal/mol)

reaction	type	ΔH (kcal/mol)	Gibbs energy of reaction (kcal/mol)
CC(=O)ON1CCC(C2CC2)C1 + methane, C -> ethane, CC + O=CON1CCC(C2CC2)C1	exchange of groups with methane	8.7	8.3
CC(=O)ON1CCC(C2CC2)C1 + hydrogen, [H][H] -> CC(=O)ON1CCC(C(C)C)C1	opening of the three-membered ring with hydrogen	-37.7	-29.6
CC(=O)ON1CCC(C2CC2)C1 + chlorine, ClCl -> CC(=O)ON1CC(C2CC2)CC1Cl + hydrogen chloride, Cl	chlorination of a saturated carbon	-33.8	-32.9
CC(=O)ON1CCC(C2CC2)C1 + hydrogen, [H][H] -> CCCC1CCN(OC(C)=O)C1	opening of the three-membered ring with hydrogen	-36.0	-28.2
CC(=O)ON1CCC(C2CC2)C1 + chlorine, ClCl -> CC(=O)ON1CC(Cl)C(C2CC2)C1 + hydrogen chloride, Cl	chlorination of a saturated carbon	-30.0	-29.2
CC(=O)ON1CCC(CO)C1 + chlorine, ClCl -> CC(=O)ON1CC(Cl)C(CO)C1 + hydrogen chloride, Cl	chlorination of a saturated carbon	-28.2	-27.7
CC(=O)ON1CCC(CO)C1 + methane, C -> CC(=O)ON1CCC(C)C1 + methanol, CO	exchange of groups with methane	8.1	5.5
CC(=O)ON1CCC(CO)C1 -> CC(=O)ON1CCC(C=O)C1 + hydrogen, [H][H]	loss of hydrogen from the alcohol	18.7	9.8
CC(=O)ON1CCC(CO)C1 -> C=C1CCN(OC(C)=O)C1 + water, O	loss of water	9.8	-1.6
CC(=O)ON1CCC(CO)C1 + methane, C -> ethane, CC + O=CON1CCC(CO)C1	exchange of groups with methane	10.0	9.8
CC(=O)ON1CCC(CO)C1 + chlorine, ClCl -> CC(=O)ON1CCC(C(O)Cl)C1 + hydrogen chloride, Cl	chlorination of a saturated carbon	-32.1	-31.6
CC(=O)ON1CCC(Cl)C1 + methane, C -> ethane, CC + O=CON1CCC(Cl)C1	exchange of groups with methane	9.0	8.5
CC(=O)ON1CCC(Cl)C1 + chlorine, ClCl -> O=C(CCl)ON1CCC(Cl)C1 + hydrogen chloride, Cl	chlorination of a saturated carbon	-22.0	-21.1
CC(=O)ON1CCC(Cl)C1 + water, O -> CC(=O)ON1CCC(O)C1 + hydrogen chloride, Cl	exchange of chlorine for hydroxyl	3.9	4.3
CC(=O)ON1CCC(Cl)C1 -> CC(=O)ON1CC=CC1 + hydrogen chloride, Cl	loss of hydrogen chloride	15.3	4.6
CC(=O)ON1CCC(Cl)C1 -> CC(=O)ON1C=CCC1 + hydrogen chloride, Cl	loss of hydrogen chloride	12.2	1.4
CC(=O)ON1CCC(Cl)C1 + chlorine, ClCl -> CC(=O)ON1CCC(Cl)C1Cl + hydrogen chloride, Cl	chlorination of a saturated carbon	-30.2	-29.5